Reaction enthalpies from bond strengths (calculated, isolated molecules, 298.15 K, bond dissociation enthalpies in kJ/mol, ±2 kJ/mol)

CC(C)(Cc1ccccc1)CC1CC1 + chlorine (ClCl) -> CC(C)(Cl)CC1CC1 + chloromethylbenzene (ClCc1ccccc1); broken C-C in CC(C)(Cc1ccccc1)CC1CC1 313, Cl-Cl in chlorine (ClCl) 242; formed C-Cl in CC(C)(Cl)CC1CC1 359, C-Cl in chloromethylbenzene (ClCc1ccccc1) 300; ΔH 555 - 659 = -104 kJ/mol

CCC(C)(C)C(C)(C)C + bromine (BrBr) -> bromoethane (CCBr) + CC(C)(C)C(C)(C)Br; broken C-C in CCC(C)(C)C(C)(C)C 342, Br-Br in bromine (BrBr) 192; formed C-Br in bromoethane (CCBr) 296, C-Br in CC(C)(C)C(C)(C)Br 291; ΔH 534 - 587 = -53 kJ/mol